Calculated electron affinities of radicals (gas phase, 298.15 K, ±0.02 eV)

radical,anion,electron affinity (eV)
C#CC1[N]CCCN1,C#CC1[N-]CCCN1,1.300
CC[CH]C(=O)N(C)CN(C)C,CC[CH-]C(=O)N(C)CN(C)C,1.577
[CH2]S(=O)N1CC1,[CH2-]S(=O)N1CC1,1.816
[CH2]C(=O)c1ccccc1C(=O)c1cccc(C(=O)NC2CCC2)c1,[CH2-]C(=O)c1ccccc1C(=O)c1cccc(C(=O)NC2CCC2)c1,2.803
[C]#CC1NCCCN1,[C-]#CC1NCCCN1,3.058
CC(=O)c1ccccc1C(=O)c1cccc(C(=O)[N]C2CCC2)c1,CC(=O)c1ccccc1C(=O)c1cccc(C(=O)[N-]C2CCC2)c1,3.317